Electron affinities of radicals, calculated (gas phase, 298.15 K, machine-learned potential, ±2 kJ/mol)

| radical | anion | electron affinity (kJ/mol) |
| --- | --- | --- |
| CC(C)(C)COc1cccc(C[O])c1 | CC(C)(C)COc1cccc(C[O-])c1 | 214.3 |
| [C]#CCCN(C=O)Cc1ccc(N)cc1 | [C-]#CCCN(C=O)Cc1ccc(N)cc1 | 323.4 |
| C#CCCN(C=O)Cc1ccc([NH])cc1 | C#CCCN(C=O)Cc1ccc([NH-])cc1 | 200.3 |
| [C]#Cc1cc(S)on1 | [C-]#Cc1cc(S)on1 | 357.7 |
| C#Cc1cc([S])on1 | C#Cc1cc([S-])on1 | 293.7 |